Bonds broken and formed, computed (gas phase, 298.15 K, bond dissociation enthalpies in kcal/mol, from a machine-learned potential, ±0.4 kcal/mol):

Sc1ncno1 + water, O -> Oc1ncno1 + hydrogen sulfide, S; broken C-S in Sc1ncno1 94.7, O-H in water, O 118.6; formed C-O in Oc1ncno1 122.9, S-H in hydrogen sulfide, S 90.9; ΔH 213.3 - 213.8 = -0.5 kcal/mol